**Computed bond dissociation enthalpy by substituent (isolated molecules, 298.15 K, ±2 kJ/mol)**

substituent	molecule	product	bond dissociation enthalpy (kJ/mol)
methylthio	CSc1cnc(C(C)=O)nc1	CSc1[c]nc(C(C)=O)nc1 + [H]	440
benzyl	CC(=O)c1ncc(Cc2ccccc2)cn1	CC(=O)c1n[c]c(Cc2ccccc2)cn1 + [H]	442
aminomethyl	CC(=O)c1ncc(CN)cn1	CC(=O)c1n[c]c(CN)cn1 + [H]	442
methyl	CC(=O)c1ncc(C)cn1	CC(=O)c1n[c]c(C)cn1 + [H]	442
methylsulfonyl	CC(=O)c1ncc(S(C)(=O)=O)cn1	CC(=O)c1n[c]c(S(C)(=O)=O)cn1 + [H]	449
methoxycarbonyl	COC(=O)c1cnc(C(C)=O)nc1	COC(=O)c1[c]nc(C(C)=O)nc1 + [H]	449
carboxy	CC(=O)c1ncc(C(=O)O)cn1	CC(=O)c1n[c]c(C(=O)O)cn1 + [H]	450
nitro	CC(=O)c1ncc([N+](=O)[O-])cn1	CC(=O)c1n[c]c([N+](=O)[O-])cn1 + [H]	455

substituent	molecule	product	bond dissociation enthalpy (kJ/mol)
ethyl	C=CCC(=O)c1cccc(CC)c1	C=CCC(=O)c1[c]ccc(CC)c1 + [H]	468
methyl	C=CCC(=O)c1cccc(C)c1	C=CCC(=O)c1[c]ccc(C)c1 + [H]	468
vinyl	C=CCC(=O)c1cccc(C=C)c1	C=CCC(=O)c1[c]ccc(C=C)c1 + [H]	469
formyl	C=CCC(=O)c1cccc(C=O)c1	C=CCC(=O)c1[c]ccc(C=O)c1 + [H]	469
mercapto	C=CCC(=O)c1cccc(S)c1	C=CCC(=O)c1[c]ccc(S)c1 + [H]	470
methoxy	C=CCC(=O)c1cccc(OC)c1	C=CCC(=O)c1[c]ccc(OC)c1 + [H]	472
amino	C=CCC(=O)c1cccc(N)c1	C=CCC(=O)c1[c]ccc(N)c1 + [H]	472
nitro	C=CCC(=O)c1cccc([N+](=O)[O-])c1	C=CCC(=O)c1[c]ccc([N+](=O)[O-])c1 + [H]	473

substituent	molecule	product	bond dissociation enthalpy (kJ/mol)
amino	NCNC(=O)NCS	NCNC(=O)[N]CS + [H]	423
H	CNC(=O)NCS	CNC(=O)[N]CS + [H]	424
ethynyl	C#CCNC(=O)NCS	C#CCNC(=O)[N]CS + [H]	426
vinyl	C=CCNC(=O)NCS	C=CCNC(=O)[N]CS + [H]	426
formyl	O=CCNC(=O)NCS	O=CCNC(=O)[N]CS + [H]	429
methoxy	COCNC(=O)NCS	COCNC(=O)[N]CS + [H]	431
hydroxy	O=C(NCO)NCS	O=C([N]CS)NCO + [H]	432
dimethylamino	CN(C)CNC(=O)NCS	CN(C)CNC(=O)[N]CS + [H]	436